**Conformers of COC/C=N\C(=O)CN, calculated (gas phase, atoms numbered as in the SMILES, hydrogens last, machine-learned potential, ±0.004 eV)**

conformer: shape | energy above the lowest (eV)
- 1: C1-O2-C3-C4 94°; O2-C3-C4-N5 4°; C4-N5-C6-O7 -99°; N5-C6-C8-N9 -169°; C6-C8-N9-H18 -50° | 0.000
- 2: C1-O2-C3-C4 133°; O2-C3-C4-N5 -28°; C4-N5-C6-O7 -78°; N5-C6-C8-N9 -31°; C6-C8-N9-H18 -54° | 0.043
- 3: C1-O2-C3-C4 -178°; O2-C3-C4-N5 -159°; C4-N5-C6-O7 -67°; N5-C6-C8-N9 179°; C6-C8-N9-H18 -59° | 0.062
- 4: C1-O2-C3-C4 86°; O2-C3-C4-N5 12°; C4-N5-C6-O7 -105°; N5-C6-C8-N9 -16°; C6-C8-N9-H18 -168° | 0.066
- 5: C1-O2-C3-C4 -178°; O2-C3-C4-N5 -158°; C4-N5-C6-O7 -64°; N5-C6-C8-N9 -166°; C6-C8-N9-H18 -34° | 0.088